Electron affinities of radicals, computed (gas phase, 298.15 K, machine-learned potential, ±0.03 eV)

radical: anion, electron affinity (eV)
N[CH]C(=O)CC(=O)c1ccc(N)cc1: N[CH-]C(=O)CC(=O)c1ccc(N)cc1, 1.445
C=CC(C)(C)[CH]S(C)(=O)=O: C=CC(C)(C)[CH-]S(C)(=O)=O, 2.129
[CH2]S(=O)(=O)CC(C)(C)C=C: C=CC(C)(C)CS([CH2-])(=O)=O, 2.314
[NH]c1ccc(C(=O)CC(=O)CN)cc1: [NH-]c1ccc(C(=O)CC(=O)CN)cc1, 2.683
NCC(=O)[CH]C(=O)c1ccc(N)cc1: NCC(=O)[CH-]C(=O)c1ccc(N)cc1, 2.973